Enthalpies of homolysis, calculated (gas phase, 298.15 K, from a machine-learned potential, ±0.5 kcal/mol):

COC(=O)c1csc(C=O)n1:

bond	radicals formed	enthalpy of homolysis (kcal/mol)
C-O	[CH3] + [O]C(=O)c1csc(C=O)n1	89.1
C-O	C[O] + O=[C]c1csc(C=O)n1	101.0
C-C	CO[C]=O + O=Cc1n[c]cs1	107.5
C-C	COC(=O)c1cs[c]n1 + [CH]=O	97.4
C-H	[CH2]OC(=O)c1csc(C=O)n1 + [H]	99.4
C-H	COC(=O)c1[c]sc(C=O)n1 + [H]	119.8
C-H	COC(=O)c1csc([C]=O)n1 + [H]	93.0

COC(=O)c1csc(CN)n1:

bond	radicals formed	enthalpy of homolysis (kcal/mol)
C-O	[CH3] + NCc1nc(C([O])=O)cs1	86.9
C-O	C[O] + NCc1nc([C]=O)cs1	100.4
C-C	CO[C]=O + NCc1n[c]cs1	107.6
C-C	COC(=O)c1cs[c]n1 + [CH2]N	97.0
C-N	[CH2]c1nc(C(=O)OC)cs1 + [NH2]	73.3
C-H	[CH2]OC(=O)c1csc(CN)n1 + [H]	99.1
C-H	COC(=O)c1[c]sc(CN)n1 + [H]	119.2
C-H	COC(=O)c1csc([CH]N)n1 + [H]	76.7
N-H	COC(=O)c1csc(C[NH])n1 + [H]	99.8

COC(=O)c1csc(Cl)n1:

bond	radicals formed	enthalpy of homolysis (kcal/mol)
C-O	[CH3] + [O]C(=O)c1csc(Cl)n1	88.8
C-O	C[O] + O=[C]c1csc(Cl)n1	100.9
C-C	CO[C]=O + Clc1n[c]cs1	107.7
C-Cl	COC(=O)c1cs[c]n1 + [Cl]	93.0
C-H	[CH2]OC(=O)c1csc(Cl)n1 + [H]	99.3
C-H	COC(=O)c1[c]sc(Cl)n1 + [H]	119.9

COC(=O)c1csc(F)n1:

bond	radicals formed	enthalpy of homolysis (kcal/mol)
C-O	[CH3] + [O]C(=O)c1csc(F)n1	88.9
C-O	C[O] + O=[C]c1csc(F)n1	100.9
C-C	CO[C]=O + Fc1n[c]cs1	108.0
C-F	COC(=O)c1cs[c]n1 + [F]	123.0
C-H	[CH2]OC(=O)c1csc(F)n1 + [H]	99.3
C-H	COC(=O)c1[c]sc(F)n1 + [H]	120.2

COC(=O)c1csc(N)n1:

bond	radicals formed	enthalpy of homolysis (kcal/mol)
C-O	[CH3] + Nc1nc(C([O])=O)cs1	87.5
C-O	C[O] + Nc1nc([C]=O)cs1	100.1
C-C	CO[C]=O + Nc1n[c]cs1	107.7
C-N	COC(=O)c1cs[c]n1 + [NH2]	106.2
C-H	[CH2]OC(=O)c1csc(N)n1 + [H]	99.0
C-H	COC(=O)c1[c]sc(N)n1 + [H]	119.8
N-H	COC(=O)c1csc([NH])n1 + [H]	89.1

COC(=O)c1csc(OC(C)=O)n1:

bond	radicals formed	enthalpy of homolysis (kcal/mol)
C-O	[CH3] + CC(=O)Oc1nc(C([O])=O)cs1	88.4
C-O	C[O] + CC(=O)Oc1nc([C]=O)cs1	100.6
C-C	CO[C]=O + CC(=O)Oc1n[c]cs1	108.0
C-O	COC(=O)c1cs[c]n1 + CC([O])=O	97.6
C-O	COC(=O)c1csc([O])n1 + C[C]=O	66.1
C-C	COC(=O)c1csc(O[C]=O)n1 + [CH3]	94.7
C-H	[CH2]OC(=O)c1csc(OC(C)=O)n1 + [H]	99.2
C-H	COC(=O)c1[c]sc(OC(C)=O)n1 + [H]	119.7
C-H	[CH2]C(=O)Oc1nc(C(=O)OC)cs1 + [H]	98.7